**Enthalpies of isomers (computed, isolated molecules, 298.15 K, machine-learned potential, ±1.5 kJ/mol)**

**C9H20O**

isomer	ΔH relative to the lowest isomer listed (kJ/mol)
COCCCCCC(C)C	59
CC(C)CCCCCCO	23
CC(C)(C)CCCCCO	11
CCC[C@H](O)CC(C)(C)C	0

**C11H8F5NO**

isomer	ΔH relative to the lowest isomer listed (kJ/mol)
O=C1N[C@H](C(F)F)[C@@H]1c1ccc(C(F)(F)F)cc1	3
O=C1N[C@H](C(F)F)[C@H]1c1ccc(C(F)(F)F)cc1	0